## Bond lengths and angles of Br[C@@H](CCc1ccco1)c1ccccc1, calculated (gas phase, atoms numbered as in the SMILES, hydrogens last)

bond: length (Å)
Br1-C2: 1.974
C2-C3: 1.519
C3-C4: 1.529
C4-C5: 1.484
C5:C6: 1.357
C6:C7: 1.434
C7:C8: 1.353
C8:O9: 1.362
C2-C10: 1.498
C10:C11: 1.392
C11:C12: 1.392
C12:C13: 1.389
C13:C14: 1.393
C14:C15: 1.387
O9:C5: 1.366
C15:C10: 1.396

angle: value (degrees)
Br1-C2-C3: 109.7
Br1-C2-C10: 109.8
C3-C2-C10: 113.2
C2-C3-C4: 114.1
C3-C4-C5: 112.4
C4-C5-C6: 133.7
C4-C5-O9: 116.3
C6-C5-O9: 109.9
C5-C6-C7: 106.5
C6-C7-C8: 106.0
C7-C8-O9: 110.6
C8-O9-C5: 107.0
C2-C10-C11: 119.5
C2-C10-C15: 121.3